A distorted molecule: calculated forces (eV/Å, ±0.009) and positions (Å); atoms in the order of the SMILES, hydrogens last

N#CC/C=N\OC(=O)Cc1ccc(F)cc1:

Energy above the relaxed shape: 1.458 eV

Forces:
N1 -0.028 0.002 0.002
C2 0.034 -0.007 0.003
C3 0.021 0.029 0.019
C4 0.031 -0.008 -0.089
N5 -0.085 -0.016 0.288
O6 -0.889 -0.981 -0.779
C7 -5.898 -4.070 2.082
O8 7.371 5.406 -1.743
C9 -0.505 -0.358 0.127
C10 -0.016 0.125 0.056
C11 -0.026 -0.040 0.008
C12 0.022 0.028 -0.011
C13 0.014 0.039 0.004
F14 -0.006 -0.034 0.007
C15 -0.004 -0.033 -0.004
C16 -0.019 -0.017 -0.001
H17 -0.005 -0.001 -0.006
H18 -0.012 0.019 -0.015
H19 -0.017 -0.017 0.004
H20 0.026 -0.022 -0.002
H21 -0.011 -0.019 0.035
H22 0.017 -0.009 0.010
H23 -0.016 -0.010 -0.006
H24 0.004 -0.001 0.001
H25 -0.005 -0.003 0.007

Positions:
N1 2.671 -0.207 2.138
C2 1.607 0.175 2.376
C3 0.261 0.670 2.670
C4 -0.661 -0.426 3.141
N5 -1.140 -1.355 2.410
O6 -0.614 -1.221 1.113
C7 -1.229 -2.033 0.189
O8 -2.362 -2.860 0.456
C9 -0.494 -1.907 -1.128
C10 -0.100 -0.494 -1.470
C11 1.142 0.013 -1.091
C12 1.487 1.332 -1.356
C13 0.569 2.134 -2.012
F14 0.893 3.411 -2.273
C15 -0.670 1.666 -2.410
C16 -0.996 0.343 -2.132
H17 0.334 1.444 3.430
H18 -0.135 1.112 1.756
H19 -0.981 -0.460 4.172
H20 -1.144 -2.337 -1.886
H21 0.394 -2.537 -1.052
H22 1.846 -0.620 -0.568
H23 2.446 1.736 -1.065
H24 -1.353 2.324 -2.925
H25 -1.963 -0.039 -2.434